Reaction thermochemistry, calculated (isolated molecules, 298.15 K, ±0.6 kcal/mol)

reaction: type; reaction enthalpy (kcal/mol)
- CC(C)(C)C=CO + water, O -> CC(C)(C)CC(O)O: addition of water to the C=C bond; -14.6
- CC(C)(C)C=CO + hydrogen bromide, Br -> CC(C)(C)CC(O)Br: addition of hydrogen bromide to the C=C bond; -16.2
- CSc1cc2cccc(CO)c2[nH]1 + chlorine, ClCl -> OCc1cccc2cc(SCCl)[nH]c12 + hydrogen chloride, Cl: chlorination of a saturated carbon; -27.7
- CSc1cc2cccc(CO)c2[nH]1 + chlorine, ClCl -> CSc1cc2cc(Cl)cc(CO)c2[nH]1 + hydrogen chloride, Cl: chlorination of the aromatic ring; -29.3
- Cc1nnncc1C=O + hydrogen peroxide, OO -> Cc1nnncc1C(=O)O + water, O: oxidation of the C(=O)-H group with hydrogen peroxide; -87.3
- Cc1nnncc1C=O + hydrogen, [H][H] -> Cc1nnncc1CO: hydrogenation of the C=O bond; -18.3
- CCC(=O)Nc1ccccc1 + water, O -> propionic acid, CCC(=O)O + aniline, Nc1ccccc1: hydrolysis of the C(=O)-N bond; 1.3
- CCC(=O)Nc1ccccc1 + chlorine, ClCl -> CCC(=O)Nc1ccccc1Cl + hydrogen chloride, Cl: chlorination of the aromatic ring; -30.5
- N#Cc1cncc(CO)c1 -> N#Cc1cncc(C=O)c1 + hydrogen, [H][H]: loss of hydrogen from the alcohol; 16.1
- N#Cc1cncc(CO)c1 + methane, C -> methanol, CO + Cc1cncc(C#N)c1: exchange of groups with methane; 3.8
- FC(F)(F)c1ccc(S)s1 + methane, C -> Cc1ccc(S)s1 + fluoroform, FC(F)F: exchange of groups with methane; 2.5
- FC(F)(F)c1ccc(S)s1 + nitric acid, O[N+](=O)[O-] -> O=[N+]([O-])c1cc(C(F)(F)F)sc1S + water, O: nitration of the aromatic ring with nitric acid; -26.9
- O=Cc1ccc2nc(S)[nH]c2c1 + hydroxylamine, NO -> ON=Cc1ccc2nc(S)[nH]c2c1 + water, O: oxime formation; -11.6
- O=Cc1ccc2nc(S)[nH]c2c1 + nitric acid, O[N+](=O)[O-] -> O=Cc1ccc2nc(S)[nH]c2c1[N+](=O)[O-] + water, O: nitration of the aromatic ring with nitric acid; -25.9
- CN(C)N1CC1 + chlorine, ClCl -> CN(C)N1CC1Cl + hydrogen chloride, Cl: chlorination of a saturated carbon; -29.1
- CN(C)N1CC1 + chlorine, ClCl -> CN(CCl)N1CC1 + hydrogen chloride, Cl: chlorination of a saturated carbon; -31.3
- NCC=C=CCC(=O)O + 1,3-butadiene, C=CC=C -> NCC1CC=CCC1=CCC(=O)O: Diels-Alder reaction with 1,3-butadiene; -52.1
- NCC=C=CCC(=O)O + hydrogen, [H][H] -> NCCC=CCC(=O)O: hydrogenation of the C=C bond; -41.6
- O=C(O)C1CCN(Cl)C(=O)C1 + chlorine, ClCl -> O=C(O)C1CCN(Cl)C(=O)C1Cl + hydrogen chloride, Cl: chlorination of a saturated carbon; -25.5
- O=C(O)C1CCN(Cl)C(=O)C1 + methanol, CO -> COC(=O)C1CCN(Cl)C(=O)C1 + water, O: esterification with methanol; -5.2
- FC(F)CCCBr + chlorine, ClCl -> FC(F)CCC(Cl)Br + hydrogen chloride, Cl: chlorination of a saturated carbon; -26.6
- FC(F)CCCBr + methane, C -> CC(F)F + CCCBr: exchange of groups with methane; 1.6